Bond lengths and angles (computed, isolated molecules, atoms numbered as in the SMILES, hydrogens last):

**C=CO[C@H](/C=C\F)c1ccc([N+](=O)[O-])cc1**

bond: length (Å)
C1=C2: 1.332
C2-O3: 1.361
O3-C4: 1.420
C4-C5: 1.497
C5=C6: 1.324
C6-F7: 1.345
C4-C8: 1.516
C8:C9: 1.394
C9:C10: 1.387
C10:C11: 1.386
C11-N12: 1.468
N12=O13: 1.222
N12-O14: 1.222
C11:C15: 1.386
C15:C16: 1.389
C16:C8: 1.392

angle: value (degrees)
C1-C2-O3: 128.0
C2-O3-C4: 116.5
O3-C4-C5: 106.1
O3-C4-C8: 112.3
C5-C4-C8: 110.3
C4-C5-C6: 124.0
C5-C6-F7: 121.5
C4-C8-C9: 119.0
C4-C8-C16: 121.1
C9-C8-C16: 119.9
C8-C9-C10: 120.6
C9-C10-C11: 118.3
C10-C11-N12: 118.8
C10-C11-C15: 122.4

**O=C=C(CCl)CCl**

bond: length (Å)
O1=C2: 1.159
C2=C3: 1.319
C3-C4: 1.487
C4-Cl5: 1.801
C3-C6: 1.488
C6-Cl7: 1.801

angle: value (degrees)
O1-C2-C3: 179.9
C2-C3-C4: 119.8
C2-C3-C6: 119.7
C4-C3-C6: 120.6
C3-C4-Cl5: 111.5
C3-C6-Cl7: 111.6

**CC[C@H](N)Cn1cc(Nc2cccs2)cn1**

bond: length (Å)
C1-C2: 1.522
C2-C3: 1.521
C3-N4: 1.461
C3-C5: 1.521
C5-N6: 1.448
N6:C7: 1.355
C7:C8: 1.383
C8-N9: 1.407
N9-C10: 1.391
C10:C11: 1.368
C11:C12: 1.425
C12:C13: 1.361
C13:S14: 1.722
C8:C15: 1.407
C15:N16: 1.332
N16:N6: 1.340
S14:C10: 1.732

angle: value (degrees)
C1-C2-C3: 113.2
C2-C3-N4: 110.2
C2-C3-C5: 109.6
N4-C3-C5: 108.2
C3-C5-N6: 111.9
C5-N6-C7: 127.3
C5-N6-N16: 119.7
C7-N6-N16: 112.7
N6-C7-C8: 106.3
C7-C8-N9: 129.5
C7-C8-C15: 104.6
N9-C8-C15: 125.9
C8-N9-C10: 121.1
N9-C10-C11: 127.5

**CC(=O)N[C@H]1CCC=C1S(C)(=O)=O**

bond: length (Å)
C1-C2: 1.507
C2=O3: 1.221
C2-N4: 1.358
N4-C5: 1.446
C5-C6: 1.542
C6-C7: 1.538
C7-C8: 1.503
C8=C9: 1.334
C9-S10: 1.746
S10-C11: 1.764
S10=O12: 1.431
S10=O13: 1.440
C9-C5: 1.512

angle: value (degrees)
C1-C2-O3: 122.5
C1-C2-N4: 115.8
O3-C2-N4: 121.7
C2-N4-C5: 119.8
N4-C5-C6: 114.7
N4-C5-C9: 113.1
C6-C5-C9: 101.6
C5-C6-C7: 105.4
C6-C7-C8: 103.2
C7-C8-C9: 110.9
C8-C9-S10: 122.9
C8-C9-C5: 112.5
S10-C9-C5: 124.5
C9-S10-C11: 103.5

**CC(C)[C@]1(CNc2cnns2)CCC[C@H](C)[C@H](C(N)=O)[C@H](F)C1**

bond: length (Å)
C1-C2: 1.528
C2-C3: 1.530
C2-C4: 1.558
C4-C5: 1.538
C5-N6: 1.454
N6-C7: 1.366
C7:C8: 1.382
C8:N9: 1.355
N9:N10: 1.282
N10:S11: 1.710
C4-C12: 1.543
C12-C13: 1.532
C13-C14: 1.545
C14-C15: 1.536
C15-C16: 1.527
C15-C17: 1.538
C17-C18: 1.525
C18-N19: 1.359
C18=O20: 1.218
C17-C21: 1.525
C21-F22: 1.421
C21-C23: 1.529
C23-C4: 1.537
S11:C7: 1.707

angle: value (degrees)
C1-C2-C3: 108.3
C1-C2-C4: 115.0
C3-C2-C4: 113.2
C2-C4-C5: 110.2
C2-C4-C12: 106.9
C2-C4-C23: 109.5
C5-C4-C12: 106.0
C5-C4-C23: 112.4
C12-C4-C23: 111.7
C4-C5-N6: 114.7
C5-N6-C7: 118.7
N6-C7-C8: 128.3
N6-C7-S11: 124.7
C8-C7-S11: 107.0

**CC(C)[C@]1(CNc2cnns2)CCC[C@H](C)[C@H](C(N)=O)[C@@H](F)C1**

bond: length (Å)
C1-C2: 1.530
C2-C3: 1.531
C2-C4: 1.557
C4-C5: 1.542
C5-N6: 1.458
N6-C7: 1.364
C7:C8: 1.381
C8:N9: 1.360
N9:N10: 1.277
N10:S11: 1.717
C4-C12: 1.544
C12-C13: 1.539
C13-C14: 1.527
C14-C15: 1.528
C15-C16: 1.527
C15-C17: 1.542
C17-C18: 1.520
C18-N19: 1.358
C18=O20: 1.219
C17-C21: 1.525
C21-F22: 1.409
C21-C23: 1.522
C23-C4: 1.540
S11:C7: 1.709

angle: value (degrees)
C1-C2-C3: 108.8
C1-C2-C4: 114.0
C3-C2-C4: 113.6
C2-C4-C5: 108.9
C2-C4-C12: 110.5
C2-C4-C23: 110.9
C5-C4-C12: 106.7
C5-C4-C23: 107.0
C12-C4-C23: 112.4
C4-C5-N6: 114.0
C5-N6-C7: 122.2
N6-C7-C8: 129.4
N6-C7-S11: 123.5
C8-C7-S11: 107.1